**Conformers (computed, isolated molecules, atoms numbered as in the SMILES, hydrogens last, ±0.004 eV)**

COCO/C=C\[Si](C)(C)C

conformer	shape	relative energy (eV)
1	C1-O2-C3-O4 -64°; O2-C3-O4-C5 -67°; C3-O4-C5-C6 170°; C5-C6-Si7-C8 -178°	0.000
2	C1-O2-C3-O4 69°; O2-C3-O4-C5 -99°; C3-O4-C5-C6 163°; C5-C6-Si7-C8 -58°	0.071
3	C1-O2-C3-O4 68°; O2-C3-O4-C5 -99°; C3-O4-C5-C6 169°; C5-C6-Si7-C8 -61°	0.073
4	C1-O2-C3-O4 -67°; O2-C3-O4-C5 -171°; C3-O4-C5-C6 -164°; C5-C6-Si7-C8 -62°	0.129

COCO/C=C\c1cccs1

conformer	shape	relative energy (eV)
1	C1-O2-C3-O4 -64°; O2-C3-O4-C5 -66°; C3-O4-C5-C6 160°; C5-C6-C7-C8 -178°	0.000
2	C1-O2-C3-O4 -65°; O2-C3-O4-C5 -63°; C3-O4-C5-C6 -174°; C5-C6-C7-C8 179°	0.015
3	C1-O2-C3-O4 -64°; O2-C3-O4-C5 -65°; C3-O4-C5-C6 168°; C5-C6-C7-C8 5°	0.041
4	C1-O2-C3-O4 -69°; O2-C3-O4-C5 100°; C3-O4-C5-C6 -171°; C5-C6-C7-C8 1°	0.120
5	C1-O2-C3-O4 69°; O2-C3-O4-C5 -165°; C3-O4-C5-C6 -174°; C5-C6-C7-C8 2°	0.155

COc1ccc(/C=C/OCC(=O)O)cc1

conformer	shape	relative energy (eV)
1	C1-O2-C3-C4 -1°; C5-C6-C7-C8 27°; C7-C8-O9-C10 1°; C8-O9-C10-C11 178°; O9-C10-C11-O12 -179°	0.000
2	C1-O2-C3-C4 179°; C5-C6-C7-C8 24°; C7-C8-O9-C10 2°; C8-O9-C10-C11 -76°; O9-C10-C11-O12 -11°	0.006
3	C1-O2-C3-C4 -180°; C5-C6-C7-C8 -151°; C7-C8-O9-C10 3°; C8-O9-C10-C11 -77°; O9-C10-C11-O12 -11°	0.009
4	C1-O2-C3-C4 -179°; C5-C6-C7-C8 -152°; C7-C8-O9-C10 2°; C8-O9-C10-C11 73°; O9-C10-C11-O12 16°	0.011
5	C1-O2-C3-C4 0°; C5-C6-C7-C8 28°; C7-C8-O9-C10 1°; C8-O9-C10-C11 178°; O9-C10-C11-O12 2°	0.025

COc1ccc(/C=C\OCC(C)=O)cc1

conformer	shape	relative energy (eV)
1	C1-O2-C3-C4 -179°; C5-C6-C7-C8 169°; C7-C8-O9-C10 -152°; C8-O9-C10-C11 78°; O9-C10-C11-C12 21°	0.000
2	C1-O2-C3-C4 -1°; C5-C6-C7-C8 168°; C7-C8-O9-C10 -150°; C8-O9-C10-C11 79°; O9-C10-C11-C12 19°	0.000
3	C1-O2-C3-C4 0°; C5-C6-C7-C8 -170°; C7-C8-O9-C10 151°; C8-O9-C10-C11 -78°; O9-C10-C11-C12 -22°	0.000
4	C1-O2-C3-C4 -177°; C5-C6-C7-C8 -175°; C7-C8-O9-C10 173°; C8-O9-C10-C11 178°; O9-C10-C11-C12 -6°	0.030

COc1ccc(/C=C/OCC=O)cc1

conformer	shape	relative energy (eV)
1	C1-O2-C3-C4 0°; C5-C6-C7-C8 -162°; C7-C8-O9-C10 -1°; C8-O9-C10-C11 -71°; O9-C10-C11-O12 164°	0.000
2	C1-O2-C3-C4 0°; C5-C6-C7-C8 29°; C7-C8-O9-C10 0°; C8-O9-C10-C11 -72°; O9-C10-C11-O12 165°	0.007
3	C1-O2-C3-C4 1°; C5-C6-C7-C8 -24°; C7-C8-O9-C10 0°; C8-O9-C10-C11 -179°; O9-C10-C11-O12 -178°	0.012
4	C1-O2-C3-C4 -179°; C5-C6-C7-C8 -20°; C7-C8-O9-C10 0°; C8-O9-C10-C11 -180°; O9-C10-C11-O12 0°	0.087

COc1ccc(/C=C/OCCCO)cc1

conformer	shape	relative energy (eV)
1	C1-O2-C3-C4 -1°; C5-C6-C7-C8 27°; C7-C8-O9-C10 1°; C8-O9-C10-C11 178°; O9-C10-C11-C12 55°	0.000
2	C1-O2-C3-C4 -1°; C5-C6-C7-C8 158°; C7-C8-O9-C10 -1°; C8-O9-C10-C11 180°; O9-C10-C11-C12 -67°	0.013
3	C1-O2-C3-C4 179°; C5-C6-C7-C8 14°; C7-C8-O9-C10 -167°; C8-O9-C10-C11 -180°; O9-C10-C11-C12 -60°	0.020
4	C1-O2-C3-C4 1°; C5-C6-C7-C8 -155°; C7-C8-O9-C10 2°; C8-O9-C10-C11 178°; O9-C10-C11-C12 180°	0.021
5	C1-O2-C3-C4 0°; C5-C6-C7-C8 -165°; C7-C8-O9-C10 1°; C8-O9-C10-C11 177°; O9-C10-C11-C12 -64°	0.022